Relaxed molecules, calculated positions (Å). Atoms in the order of the SMILES, hydrogens last

O=C(/C=C/c1ccncc1)COC(F)(F)F

24
O=C(/C=C/c1ccncc1)COC(F)(F)F
O 1.761 2.345 0.735
C 0.888 1.938 -0.002
C 0.315 0.579 0.084
C 0.782 -0.273 1.010
C 0.331 -1.646 1.224
C -0.673 -2.257 0.467
C -1.029 -3.565 0.755
N -0.469 -4.299 1.724
C 0.488 -3.712 2.442
C 0.918 -2.407 2.234
C 0.381 2.894 -1.066
O -0.647 2.272 -1.843
C -1.125 3.020 -2.847
F -1.653 4.171 -2.418
F -2.066 2.331 -3.462
F -0.182 3.339 -3.737
H -0.465 0.311 -0.611
H 1.570 0.086 1.663
H -1.173 -1.732 -0.334
H -1.804 -4.054 0.180
H 0.934 -4.314 3.223
H 1.700 -1.986 2.851
H 1.220 3.173 -1.701
H -0.005 3.783 -0.570

Bonds of each atom but hydrogen, with their lengths:
O1: C2 1.213
C2: O1 1.213, C3 1.477, C11 1.518
C3: C2 1.477, C4 1.342, H17 1.079
C4: C3 1.342, C5 1.461, H18 1.085
C5: C4 1.461, C6 1.398, C10 1.394
C6: C5 1.398, C7 1.386, H19 1.080
C7: C6 1.386, N8 1.338, H20 1.082
N8: C7 1.338, C9 1.333
C9: N8 1.333, C10 1.390, H21 1.082
C10: C5 1.394, C9 1.390, H22 1.081
C11: C2 1.518, O12 1.431, H23 1.089, H24 1.089
O12: C11 1.431, C13 1.340
C13: O12 1.340, F14 1.337, F15 1.318, F16 1.335
F14: C13 1.337
F15: C13 1.318
F16: C13 1.335

Double bonds: O1=C2, C3=C4
Aromatic bonds: C5:C6, C5:C10, C6:C7, C7:N8, N8:C9, C9:C10

C3=C4 E: C2 and C5 on opposite sides

C#C/C(COc1ccccc1)=N/O

22
C#C/C(COc1ccccc1)=N/O
C -1.299 2.150 -1.899
C -1.333 0.947 -1.830
C -1.381 -0.471 -1.671
C -1.664 -1.052 -0.303
O -1.388 -0.146 0.738
C -0.073 0.105 1.013
C 0.157 1.015 2.045
C 1.455 1.334 2.405
C 2.536 0.754 1.744
C 2.298 -0.147 0.718
C 0.996 -0.480 0.342
N -1.206 -1.181 -2.727
O -1.300 -2.543 -2.421
H -1.262 3.208 -1.975
H -1.117 -1.986 -0.180
H -2.729 -1.273 -0.231
H -0.694 1.455 2.545
H 1.625 2.039 3.207
H 3.548 1.005 2.026
H 3.126 -0.602 0.193
H 0.842 -1.178 -0.467
H -1.132 -2.953 -3.273

Bonds of each atom but hydrogen, with their lengths:
C1: C2 1.205, H14 1.061
C2: C1 1.205, C3 1.428
C3: C2 1.428, C4 1.513, N12 1.284
C4: C3 1.513, O5 1.407, H15 1.089, H16 1.090
O5: C4 1.407, C6 1.367
C6: O5 1.367, C7 1.395, C11 1.391
C7: C6 1.395, C8 1.384, H17 1.081
C8: C7 1.384, C9 1.394, H18 1.081
C9: C8 1.394, C10 1.386, H19 1.080
C10: C9 1.386, C11 1.396, H20 1.081
C11: C6 1.391, C10 1.396, H21 1.080
N12: C3 1.284, O13 1.399
O13: N12 1.399, H22 0.960

Double bond: C3=N12
Triple bond: C1#C2
Aromatic bonds: C6:C7, C6:C11, C7:C8, C8:C9, C9:C10, C10:C11

C3=N12 Z: C4 and O13 on the same side

C=C/C=C(/CO)C(=O)c1ccc(C#N)cc1

27
C=C/C=C(/CO)C(=O)c1ccc(C#N)cc1
C 3.276 -0.508 -1.200
C 1.994 -0.146 -1.061
C 0.945 -0.713 -1.891
C -0.375 -0.452 -1.853
C -1.304 -0.992 -2.914
O -1.629 -0.010 -3.879
C -1.027 0.502 -0.915
O -1.867 1.280 -1.347
C -0.740 0.475 0.550
C -0.228 -0.660 1.178
C -0.039 -0.672 2.553
C -0.351 0.465 3.300
C -0.147 0.462 4.720
N 0.019 0.461 5.866
C -0.864 1.607 2.676
C -1.066 1.603 1.307
H 3.570 -1.248 -1.932
H 4.053 -0.069 -0.593
H 1.731 0.605 -0.328
H 1.288 -1.387 -2.671
H -2.213 -1.385 -2.446
H -0.813 -1.805 -3.444
H -1.996 0.734 -3.388
H 0.017 -1.535 0.594
H 0.348 -1.548 3.050
H -1.102 2.478 3.268
H -1.479 2.465 0.804

Bonds of each atom but hydrogen, with their lengths:
C1: C2 1.339, H17 1.082, H18 1.079
C2: C1 1.339, C3 1.453, H19 1.082
C3: C2 1.453, C4 1.346, H20 1.086
C4: C3 1.346, C5 1.510, C7 1.488
C5: C4 1.510, O6 1.415, H21 1.095, H22 1.088
O6: C5 1.415, H23 0.964
C7: C4 1.488, O8 1.224, C9 1.493
O8: C7 1.224
C9: C7 1.493, C10 1.395, C16 1.397
C10: C9 1.395, C11 1.388, H24 1.080
C11: C10 1.388, C12 1.396, H25 1.079
C12: C11 1.396, C13 1.435, C15 1.399
C13: C12 1.435, N14 1.158
N14: C13 1.158
C15: C12 1.399, C16 1.384, H26 1.080
C16: C9 1.397, C15 1.384, H27 1.080

Double bonds: C1=C2, C3=C4, C7=O8
Triple bond: C13#N14
Aromatic bonds: C9:C10, C9:C16, C10:C11, C11:C12, C12:C15, C15:C16

C3=C4 Z: C2 and C7 on the same side

CO/C=C/C=C/C=C/[Si](C)(C)C

30
CO/C=C/C=C/C=C/[Si](C)(C)C
C 2.280 4.579 -3.515
O 3.294 3.967 -2.739
C 2.896 2.958 -1.939
C 1.656 2.460 -1.797
C 1.391 1.368 -0.890
C 0.174 0.821 -0.691
C -0.068 -0.273 0.224
C -1.269 -0.843 0.447
Si -1.540 -2.253 1.634
C -3.350 -2.711 1.604
C -1.040 -1.733 3.359
C -0.498 -3.719 1.123
H 2.765 5.361 -4.088
H 1.511 5.012 -2.874
H 1.821 3.855 -4.191
H 3.732 2.556 -1.383
H 0.823 2.862 -2.357
H 2.235 0.969 -0.335
H -0.681 1.206 -1.238
H 0.808 -0.641 0.756
H -2.111 -0.436 -0.112
H -3.562 -3.538 2.285
H -3.972 -1.867 1.903
H -3.660 -3.016 0.604
H -1.174 -2.552 4.069
H -1.634 -0.886 3.703
H 0.009 -1.435 3.386
H -0.627 -4.552 1.816
H -0.766 -4.065 0.125
H 0.561 -3.457 1.110

Bonds of each atom but hydrogen, with their lengths:
C1: O2 1.416, H13 1.084, H14 1.091, H15 1.092
O2: C1 1.416, C3 1.348
C3: O2 1.348, C4 1.344, H16 1.081
C4: C3 1.344, C5 1.444, H17 1.081
C5: C4 1.444, C6 1.349, H18 1.086
C6: C5 1.349, C7 1.447, H19 1.086
C7: C6 1.447, C8 1.348, H20 1.089
C8: C7 1.348, Si9 1.863, H21 1.090
Si9: C8 1.863, C10 1.867, C11 1.870, C12 1.870
C10: Si9 1.867, H22 1.092, H23 1.090, H24 1.090
C11: Si9 1.870, H25 1.092, H26 1.090, H27 1.091
C12: Si9 1.870, H28 1.091, H29 1.090, H30 1.091

Double bonds: C3=C4, C5=C6, C7=C8

C3=C4 E: O2 and C5 on opposite sides
C5=C6 E: C4 and C7 on opposite sides
C7=C8 E: C6 and Si9 on opposite sides

C#C[C@@H]1[C@H]2[C@H](B(O)O)[C@@H]12

16
C#C[C@@H]1[C@H]2[C@H](B(O)O)[C@@H]12
C -1.542 0.112 -3.430
C -1.291 -0.237 -2.305
C -0.987 -0.649 -0.955
C -0.651 0.416 0.048
C 0.133 -0.425 1.018
B 1.175 0.310 1.936
O 1.458 -0.102 3.200
O 1.858 1.409 1.511
C 0.417 -0.461 -0.460
H -1.766 0.416 -4.423
H -1.535 -1.519 -0.602
H -0.787 1.481 -0.020
H -0.387 -1.294 1.424
H 0.961 -0.877 3.459
H 1.632 1.666 0.617
H 1.311 -0.243 -1.016

Bonds of each atom but hydrogen, with their lengths:
C1: C2 1.204, H10 1.062
C2: C1 1.204, C3 1.444
C3: C2 1.444, C4 1.501, C9 1.501, H11 1.087
C4: C3 1.501, C5 1.504, C9 1.472, H12 1.076
C5: C4 1.504, B6 1.571, C9 1.505, H13 1.091
B6: C5 1.571, O7 1.359, O8 1.362
O7: B6 1.359, H14 0.956
O8: B6 1.362, H15 0.957
C9: C3 1.501, C4 1.472, C5 1.505, H16 1.075

Triple bond: C1#C2

C5 [C@H]: H13, B6, C9 anticlockwise seen from C4

CC(=O)NCC=C=Cc1cccs1

24
CC(=O)NCC=C=Cc1cccs1
C 0.491 -2.645 -1.310
C -0.438 -1.683 -2.009
O -1.552 -2.008 -2.374
N 0.072 -0.434 -2.232
C -0.789 0.635 -2.671
C -1.435 1.382 -1.525
C -1.359 0.975 -0.287
C -1.195 0.516 0.934
C -0.067 0.854 1.792
C 0.143 0.445 3.084
C 1.362 0.933 3.628
C 2.059 1.697 2.738
S 1.238 1.836 1.238
H -0.023 -3.040 -0.437
H 1.428 -2.188 -1.002
H 0.697 -3.477 -1.980
H 0.897 -0.180 -1.716
H -0.216 1.334 -3.279
H -1.560 0.192 -3.300
H -1.980 2.287 -1.768
H -1.928 -0.168 1.348
H -0.555 -0.181 3.618
H 1.705 0.724 4.629
H 3.005 2.190 2.883

Bonds of each atom but hydrogen, with their lengths:
C1: C2 1.509, H14 1.087, H15 1.087, H16 1.088
C2: C1 1.509, O3 1.216, N4 1.367
O3: C2 1.216
N4: C2 1.367, C5 1.441, H17 1.006
C5: N4 1.441, C6 1.513, H18 1.089, H19 1.089
C6: C5 1.513, C7 1.305, H20 1.084
C7: C6 1.305, C8 1.315
C8: C7 1.315, C9 1.457, H21 1.085
C9: C8 1.457, C10 1.371, S13 1.725
C10: C9 1.371, C11 1.421, H22 1.079
C11: C10 1.421, C12 1.364, H23 1.079
C12: C11 1.364, S13 1.716, H24 1.077
S13: C9 1.725, C12 1.716

Double bonds: C2=O3, C6=C7, C7=C8
Aromatic bonds: C9:C10, C9:S13, C10:C11, C11:C12, C12:S13

N/C=C\CC(=O)O

14
N/C=C\CC(=O)O
N 0.093 1.619 -1.211
C 0.192 1.634 0.169
C 0.509 0.577 0.932
C 0.798 -0.782 0.345
C -0.476 -1.418 -0.139
O -0.994 -1.191 -1.207
O -1.026 -2.248 0.763
H -0.368 2.416 -1.611
H -0.225 0.748 -1.613
H 0.053 2.602 0.632
H 0.577 0.706 1.999
H 1.268 -1.426 1.082
H 1.456 -0.685 -0.520
H -1.858 -2.552 0.378

Bonds of each atom but hydrogen, with their lengths:
N1: C2 1.384, H8 1.004, H9 1.011
C2: N1 1.384, C3 1.342, H10 1.082
C3: C2 1.342, C4 1.508, H11 1.077
C4: C3 1.508, C5 1.504, H12 1.086, H13 1.091
C5: C4 1.504, O6 1.209, O7 1.344
O6: C5 1.209
O7: C5 1.344, H14 0.966

Double bonds: C2=C3, C5=O6

C2=C3 Z: N1 and C4 on the same side

CC(C)(C)Cc1cccc(-c2ccco2)c1

34
CC(C)(C)Cc1cccc(-c2ccco2)c1
C -2.921 0.997 -1.003
C -2.603 0.177 0.244
C -1.893 1.061 1.266
C -3.905 -0.341 0.849
C -1.738 -1.050 -0.116
C -0.395 -0.748 -0.721
C -0.238 -0.639 -2.103
C 1.004 -0.340 -2.654
C 2.107 -0.151 -1.835
C 1.975 -0.269 -0.448
C 3.135 -0.090 0.413
C 4.453 0.159 0.163
C 5.104 0.222 1.433
C 4.139 0.008 2.358
O 2.934 -0.184 1.759
C 0.724 -0.568 0.093
H -3.570 1.836 -0.745
H -2.015 1.398 -1.457
H -3.437 0.390 -1.749
H -0.967 1.471 0.864
H -2.536 1.894 1.551
H -1.652 0.497 2.169
H -4.439 -0.976 0.140
H -4.560 0.488 1.120
H -3.710 -0.927 1.749
H -1.594 -1.639 0.794
H -2.309 -1.673 -0.810
H -1.092 -0.792 -2.750
H 1.113 -0.260 -3.726
H 3.070 0.078 -2.270
H 4.906 0.279 -0.805
H 6.146 0.402 1.628
H 4.140 -0.039 3.432
H 0.624 -0.668 1.165

Bonds of each atom but hydrogen, with their lengths:
C1: C2 1.526, H17 1.092, H18 1.090, H19 1.091
C2: C1 1.526, C3 1.526, C4 1.526, C5 1.544
C3: C2 1.526, H20 1.090, H21 1.090, H22 1.092
C4: C2 1.526, H23 1.091, H24 1.091, H25 1.092
C5: C2 1.544, C6 1.504, H26 1.094, H27 1.094
C6: C5 1.504, C7 1.395, C16 1.395
C7: C6 1.395, C8 1.391, H28 1.082
C8: C7 1.391, C9 1.387, H29 1.080
C9: C8 1.387, C10 1.398, H30 1.081
C10: C9 1.398, C11 1.456, C16 1.395
C11: C10 1.456, C12 1.364, O15 1.364
C12: C11 1.364, C13 1.429, H31 1.075
C13: C12 1.429, C14 1.354, H32 1.075
C14: C13 1.354, O15 1.359, H33 1.075
O15: C11 1.364, C14 1.359
C16: C6 1.395, C10 1.395, H34 1.081

Aromatic bonds: C6:C7, C6:C16, C7:C8, C8:C9, C9:C10, C10:C16, C11:C12, C11:O15, C12:C13, C13:C14, C14:O15